## Electron affinities of radicals, computed (isolated molecules, 298.15 K, from a machine-learned potential, ±2 kJ/mol)

radical                       anion                          electron affinity (kJ/mol)
O=C[CH]Cc1ccc(C(F)(F)F)cc1    O=C[CH-]Cc1ccc(C(F)(F)F)cc1    219.1
[CH2]C(=O)c1ccc(C2CC2)nn1     [CH2-]C(=O)c1ccc(C2CC2)nn1     209.4
[CH2]C(=O)c1cc(C(=O)O)on1     [CH2-]C(=O)c1cc(C(=O)O)on1     244.5
CC(=O)c1cc(C([O])=O)on1       CC(=O)c1cc(C(=O)[O-])on1       413.6
CN(C)COc1cccc([S])c1          CN(C)COc1cccc([S-])c1          230.5
C=CCOC(=O)[C](N)N             C=CCOC(=O)[C-](N)N             74.3
C=CCOC(=O)C([NH])N            C=CCOC(=O)C([NH-])N            148.1
COC(=O)[C]1C2CC12             COC(=O)[C-]1C2CC12             108.8
O=C[CH]Nc1cccc(-c2ccccc2)c1   O=C[CH-]Nc1cccc(-c2ccccc2)c1   157.2
O=CC[N]c1cccc(-c2ccccc2)c1    O=CC[N-]c1cccc(-c2ccccc2)c1    214.2
[CH2]C(=O)NCNC(=O)OCc1ccccc1  [CH2-]C(=O)NCNC(=O)OCc1ccccc1  187.2
CC(=O)[N]CNC(=O)OCc1ccccc1    CC(=O)[N-]CNC(=O)OCc1ccccc1    307.3
CC(=O)NC[N]C(=O)OCc1ccccc1    CC(=O)NC[N-]C(=O)OCc1ccccc1    315.9
[CH2]C(=O)OCC(O)=CCC#N        [CH2-]C(=O)OCC(O)=CCC#N        247.9
CC(=O)OCC([O])=CCC#N          CC(=O)OCC([O-])=CCC#N          255.1
CC(=O)OCC(O)=C[CH]C#N         CC(=O)OCC(O)=C[CH-]C#N         168.6